## Deprotonation enthalpy by substituent, computed (isolated molecules, 298.15 K, machine-learned potential, ±2 kJ/mol)

substituent,molecule,product,deprotonation enthalpy (kJ/mol)
formyl,C=CCS(=O)(=O)NCC=O,C=CCS(=O)(=O)N[CH-]C=O,1429.2
acetyl,C=CCS(=O)(=O)NCC(C)=O,C=CCS(=O)(=O)N[CH-]C(C)=O,1442.7
methoxycarbonyl,C=CCS(=O)(=O)NCC(=O)OC,C=CCS(=O)(=O)N[CH-]C(=O)OC,1460.0
cyano,C=CCS(=O)(=O)NCC#N,C=CCS(=O)(=O)N[CH-]C#N,1469.8
methylsulfonyl,C=CCS(=O)(=O)NCS(C)(=O)=O,C=CCS(=O)(=O)N[CH-]S(C)(=O)=O,1475.6

substituent,molecule,product,deprotonation enthalpy (kJ/mol)
nitro,C[N+](C)([O-])CC[N+](=O)[O-],C[N+](C)([O-])C[CH-][N+](=O)[O-],1425.5
formyl,C[N+](C)([O-])CCC=O,C[N+](C)([O-])C[CH-]C=O,1451.7
methylsulfonyl,C[N+](C)([O-])CCS(C)(=O)=O,C[N+](C)([O-])C[CH-]S(C)(=O)=O,1469.3
cyano,C[N+](C)([O-])CCC#N,C[N+](C)([O-])C[CH-]C#N,1480.8
carboxy,C[N+](C)([O-])CCC(=O)O,C[N+](C)([O-])C[CH-]C(=O)O,1505.3

substituent,molecule,product,deprotonation enthalpy (kJ/mol)
nitro,COC(=O)CC(O)C[N+](=O)[O-],COC(=O)[CH-]C(O)C[N+](=O)[O-],1467.4
cyano,COC(=O)CC(O)CC#N,COC(=O)[CH-]C(O)CC#N,1478.9
dimethylphosphoryl,COC(=O)CC(O)CP(C)(C)=O,COC(=O)[CH-]C(O)CP(C)(C)=O,1494.7
ethyl,CCCC(O)CC(=O)OC,CCCC(O)[CH-]C(=O)OC,1522.3
H,COC(=O)CC(C)O,COC(=O)[CH-]C(C)O,1525.4